**Heats of reaction (computed, gas phase, 298.15 K, machine-learned potential, ±0.6 kcal/mol)**

reaction: type, reaction enthalpy (kcal/mol)
- CCc1ccccc1S + O[N+](=O)[O-] ⇌ CCc1cccc([N+](=O)[O-])c1S + O: nitration of the aromatic ring with nitric acid, -27.0
- CCc1ccccc1S + ClCl ⇌ CCc1cccc(Cl)c1S + Cl: chlorination of the aromatic ring, -29.3
- CCc1ccccc1S + C ⇌ CC + Cc1ccccc1S: exchange of groups with methane, 2.8
- CCc1ccccc1S + ClCl ⇌ CC(Cl)c1ccccc1S + Cl: chlorination of a saturated carbon, -29.8